**Tautomeric equilibria (computed, gas phase, 298.15 K, machine-learned potential, ±2 kJ/mol)**

| tautomer A | tautomer B | ΔH (A to B) (kJ/mol) | ΔG (A to B) (kJ/mol) |
| --- | --- | --- | --- |
| COC(=O)CC(=O)OC(C)=O | C=C(O)OC(=O)C=C(O)OC | 115 | 121 |
| COC(=O)CC(=O)OC(C)=O | C=C(O)OC(=O)CC(=O)OC | 83 | 84 |
| COC(=O)CC(=O)OC(C)=O | COC(O)=CC(=O)OC(C)=O | 41 | 44 |
| COC(=O)CC(=O)OC(C)=O | C=C(O)OC(O)=CC(=O)OC | 126 | 130 |